Binding of pairs of molecules (computed, gas phase, best geometry found, against the relaxed molecules far apart, from a machine-learned potential, ±0.1 kcal/mol):

pair,binding energy (kcal/mol)
CC with CSSC,2.1